**Calculated conformers (isolated molecules, atoms numbered as in the SMILES, hydrogens last, machine-learned potential, ±0.1 kcal/mol)**

O=C[C@@H](/C=C\c1ccccc1)c1ccc(F)cc1:

{"conformer": "1", "shape": "O1-C2-C3-C4 -13°; C2-C3-C4-C5 -134°; C4-C5-C6-C7 135°; C2-C3-C12-C13 -70°", "relative_energy_kcal_per_mol": 0.00}
{"conformer": "2", "shape": "O1-C2-C3-C4 4°; C2-C3-C4-C5 -107°; C4-C5-C6-C7 47°; C2-C3-C12-C13 125°", "relative_energy_kcal_per_mol": 0.43}
{"conformer": "3", "shape": "O1-C2-C3-C4 -3°; C2-C3-C4-C5 178°; C4-C5-C6-C7 67°; C2-C3-C12-C13 112°", "relative_energy_kcal_per_mol": 0.62}
{"conformer": "4", "shape": "O1-C2-C3-C4 -10°; C2-C3-C4-C5 -146°; C4-C5-C6-C7 -86°; C2-C3-C12-C13 120°", "relative_energy_kcal_per_mol": 1.08}

CC(C)C1CCN(Br)CC1:

{"conformer": "1", "shape": "C1-C2-C4-C5 57°; C2 on C4 equatorial; Br8 on N7 equatorial", "relative_energy_kcal_per_mol": 0.00}
{"conformer": "2", "shape": "C1-C2-C4-C5 170°; C2 on C4 equatorial; Br8 on N7 equatorial", "relative_energy_kcal_per_mol": 0.37}
{"conformer": "3", "shape": "C1-C2-C4-C5 -180°; C2 on C4 equatorial; Br8 on N7 axial", "relative_energy_kcal_per_mol": 1.47}
{"conformer": "4", "shape": "C1-C2-C4-C5 59°; C2 on C4 equatorial; Br8 on N7 axial", "relative_energy_kcal_per_mol": 1.70}
{"conformer": "5", "shape": "C1-C2-C4-C5 -59°", "relative_energy_kcal_per_mol": 6.64}

Nc1ccc(-c2cc(S)no2)cc1:

{"conformer": "1", "shape": "H14-N1-C2-C3 25°; C4-C5-C6-C7 179°; C7-C8-S9-H19 -178°", "relative_energy_kcal_per_mol": 0.00}
{"conformer": "2", "shape": "H14-N1-C2-C3 -25°; C4-C5-C6-C7 -2°; C7-C8-S9-H19 0°", "relative_energy_kcal_per_mol": 1.25}